Deprotonation enthalpies, computed (gas phase, 298.15 K, from a machine-learned potential, ±0.5 kcal/mol)

**NC(=O)c1cccc(S)c1**

ion formed: atom; deprotonation enthalpy (kcal/mol)
NC(=O)c1cccc([S-])c1: S; 332.9
[NH-]C(=O)c1cccc(S)c1: N; 350.3

**NCCC(=O)OCC(F)(F)F**

NC[CH-]C(=O)OCC(F)(F)F: C; 359.8
[NH-]CCC(=O)OCC(F)(F)F: N; 385.8

**CC(=O)OC(N)C(=O)OCC=O**

CC(=O)OC(N)C(=O)O[CH-]C=O: C; 351.2
[CH2-]C(=O)OC(N)C(=O)OCC=O: C; 358.4
CC(=O)O[C-](N)C(=O)OCC=O: C; 360.1

**CC(=O)Oc1cscc1Br**

[CH2-]C(=O)Oc1cscc1Br: C; 358.1

**CC(=O)Nc1c[nH]c(O)n1**

CC(=O)Nc1c[nH]c([O-])n1: O; 338.2
CC(=O)Nc1c[n-]c(O)n1: N; 341.8
CC(=O)[N-]c1c[nH]c(O)n1: N; 354.2
[CH2-]C(=O)Nc1c[nH]c(O)n1: C; 373.3

**O=C(O)CC(=O)c1cccc(O)c1**

O=C(O)[CH-]C(=O)c1cccc(O)c1: C; 325.5
O=C(O)CC(=O)c1cccc([O-])c1: O; 331.9
O=C([O-])CC(=O)c1cccc(O)c1: O; 332.3